Calculated bonds broken and formed (isolated molecules, 298.15 K, bond dissociation enthalpies in kcal/mol, from a machine-learned potential, ±0.5 kcal/mol)

CP(C)CCC(=O)O + hydrogen peroxide, OO → CP(C)CC(O)C(=O)O + water, O; broken C-H in CP(C)CCC(=O)O 91.0, O-O in hydrogen peroxide, OO 50.1; formed C-O in CP(C)CC(O)C(=O)O 86.7, H-O in water, O 118.6; ΔH 141.1 - 205.3 = -64.2 kcal/mol